## Conformers, computed (isolated molecules, atoms numbered as in the SMILES, hydrogens last, machine-learned potential, ±0.1 kcal/mol)

### N#CC[C@@H]1CC[C@H]1c1ccc([N+](=O)[O-])cc1

{"conformer": "1", "shape": "C2-C3-C4-C5 54°; C6-C7-C8-C9 48°; C10-C11-N12-O13 -179°", "delta_e_kcal_per_mol": 0.00}
{"conformer": "2", "shape": "C2-C3-C4-C5 55°; C6-C7-C8-C9 129°; C10-C11-N12-O13 -179°", "delta_e_kcal_per_mol": 0.91}
{"conformer": "3", "shape": "C2-C3-C4-C5 -68°; C6-C7-C8-C9 51°; C10-C11-N12-O13 0°", "delta_e_kcal_per_mol": 0.93}
{"conformer": "4", "shape": "C2-C3-C4-C5 168°; C6-C7-C8-C9 49°; C10-C11-N12-O13 1°", "delta_e_kcal_per_mol": 0.98}
{"conformer": "5", "shape": "C2-C3-C4-C5 -68°; C6-C7-C8-C9 126°; C10-C11-N12-O13 0°", "delta_e_kcal_per_mol": 1.53}

### CO/C(CCC(=O)O)=N\C[S@@](C)=O

{"conformer": "1", "shape": "C1-O2-C3-C4 -9°; O2-C3-C4-C5 168°; C3-C4-C5-C6 -49°; C4-C5-C6-O7 147°; C5-C6-O8-H21 148°; hydrogen bond O8-H···O13 1.87 Å", "delta_e_kcal_per_mol": 0.00}
{"conformer": "2", "shape": "C1-O2-C3-C4 -42°; O2-C3-C4-C5 -164°; C3-C4-C5-C6 -70°; C4-C5-C6-O7 -29°; C5-C6-O8-H21 176°", "delta_e_kcal_per_mol": 0.89}
{"conformer": "3", "shape": "C1-O2-C3-C4 2°; O2-C3-C4-C5 -171°; C3-C4-C5-C6 54°; C4-C5-C6-O7 42°; C5-C6-O8-H21 153°; hydrogen bond O8-H···O13 2.00 Å", "delta_e_kcal_per_mol": 1.25}
{"conformer": "4", "shape": "C1-O2-C3-C4 8°; O2-C3-C4-C5 -179°; C3-C4-C5-C6 66°; C4-C5-C6-O7 31°; C5-C6-O8-H21 -178°", "delta_e_kcal_per_mol": 2.63}

### C/C=C/C(C)C

{"conformer": "1", "shape": "C2-C3-C4-C5 -119°", "delta_e_kcal_per_mol": 0.00}
{"conformer": "2", "shape": "C2-C3-C4-C5 121°", "delta_e_kcal_per_mol": 0.35}

### C#C[C@@H](C=C)CCC=C

{"conformer": "1", "shape": "C2-C3-C4-C5 -121°; C2-C3-C6-C7 173°; C3-C6-C7-C8 -64°; C6-C7-C8-C9 121°", "delta_e_kcal_per_mol": 0.00}
{"conformer": "2", "shape": "C2-C3-C4-C5 3°; C2-C3-C6-C7 -62°; C3-C6-C7-C8 179°; C6-C7-C8-C9 117°", "delta_e_kcal_per_mol": 0.08}
{"conformer": "3", "shape": "C2-C3-C4-C5 4°; C2-C3-C6-C7 62°; C3-C6-C7-C8 179°; C6-C7-C8-C9 119°", "delta_e_kcal_per_mol": 0.08}
{"conformer": "4", "shape": "C2-C3-C4-C5 3°; C2-C3-C6-C7 56°; C3-C6-C7-C8 58°; C6-C7-C8-C9 110°", "delta_e_kcal_per_mol": 0.26}
{"conformer": "5", "shape": "C2-C3-C4-C5 -123°; C2-C3-C6-C7 61°; C3-C6-C7-C8 179°; C6-C7-C8-C9 119°", "delta_e_kcal_per_mol": 0.47}

### c1ccc(CCCc2cnco2)cc1

{"conformer": "1", "shape": "C3-C4-C5-C6 63°; C4-C5-C6-C7 59°; C5-C6-C7-C8 60°; C6-C7-C8-C9 -118°", "delta_e_kcal_per_mol": 0.00}
{"conformer": "2", "shape": "C3-C4-C5-C6 107°; C4-C5-C6-C7 -62°; C5-C6-C7-C8 -178°; C6-C7-C8-C9 -116°", "delta_e_kcal_per_mol": 0.80}
{"conformer": "3", "shape": "C3-C4-C5-C6 90°; C4-C5-C6-C7 -180°; C5-C6-C7-C8 62°; C6-C7-C8-C9 -116°", "delta_e_kcal_per_mol": 0.86}
{"conformer": "4", "shape": "C3-C4-C5-C6 101°; C4-C5-C6-C7 -65°; C5-C6-C7-C8 -69°; C6-C7-C8-C9 -102°", "delta_e_kcal_per_mol": 1.00}
{"conformer": "5", "shape": "C3-C4-C5-C6 109°; C4-C5-C6-C7 -59°; C5-C6-C7-C8 -178°; C6-C7-C8-C9 117°", "delta_e_kcal_per_mol": 1.03}